Relaxed molecules: calculated positions (Å); atoms in the order of the SMILES, hydrogens last

C1: at (-2.97, -0.62, 2.10)
C2: at (-2.00, -0.05, 1.67)
C3: at (-0.82, 0.64, 1.14)
O4: at (-0.80, 0.65, -0.28)
C5: at (-0.58, -0.61, -0.84)
O6: at (0.75, -1.06, -0.69)
C7: at (1.68, -0.26, -1.37)
C8: at (2.36, 0.78, -0.52)
O9: at (2.21, 0.93, 0.66)
H10: at (-3.83, -1.12, 2.48)
H11: at (-0.82, 1.68, 1.45)
H12: at (0.09, 0.18, 1.52)
H13: at (-1.20, -1.37, -0.36)
H14: at (-0.82, -0.51, -1.90)
H15: at (1.23, 0.24, -2.23)
H16: at (2.47, -0.92, -1.75)
H17: at (3.07, 1.42, -1.09)

Bonds of each atom but hydrogen, with their lengths:
C1: C2 1.20, H10 1.06
C2: C1 1.20, C3 1.47
C3: C2 1.47, O4 1.42, H11 1.09, H12 1.09
O4: C3 1.42, C5 1.40
C5: O4 1.40, O6 1.41, H13 1.09, H14 1.09
O6: C5 1.41, C7 1.40
C7: O6 1.40, C8 1.51, H15 1.09, H16 1.10
C8: C7 1.51, O9 1.20, H17 1.11
O9: C8 1.20

Double bond: C8=O9
Triple bond: C1#C2

SMILES: C#CCOCOCC=O

C1: at (-4.47, 0.19, -1.52)
C2: at (-3.13, -0.15, -1.05)
C3: at (-2.02, -0.43, -0.68)
C4: at (-0.70, -0.74, -0.17)
S5: at (-0.68, -0.31, 1.62)
S6: at (1.18, -0.90, 2.17)
C7: at (2.17, 0.54, 1.76)
O8: at (2.39, 0.72, 0.36)
C9: at (3.54, 0.21, -0.12)
F10: at (4.61, 0.81, 0.40)
F11: at (3.55, 0.38, -1.43)
F12: at (3.67, -1.09, 0.14)
H13: at (-5.12, -0.69, -1.52)
H14: at (-4.93, 0.94, -0.87)
H15: at (-4.43, 0.59, -2.53)
H16: at (-0.47, -1.80, -0.26)
H17: at (0.07, -0.16, -0.67)
H18: at (1.64, 1.43, 2.09)
H19: at (3.12, 0.45, 2.29)

Bonds of each atom but hydrogen, with their lengths:
C1: C2 1.46, H13 1.09, H14 1.09, H15 1.09
C2: C1 1.46, C3 1.20
C3: C2 1.20, C4 1.45
C4: C3 1.45, S5 1.84, H16 1.09, H17 1.09
S5: C4 1.84, S6 2.03
S6: S5 2.03, C7 1.79
C7: S6 1.79, O8 1.43, H18 1.09, H19 1.09
O8: C7 1.43, C9 1.35
C9: O8 1.35, F10 1.33, F11 1.32, F12 1.33
F10: C9 1.33
F11: C9 1.32
F12: C9 1.33

Triple bond: C2#C3

SMILES: CC#CCSSCOC(F)(F)F

C1: at (2.24, -1.23, 0.19)
C2: at (1.17, -0.22, -0.17)
O3: at (1.08, 0.22, -1.29)
C4: at (0.26, 0.20, 0.96)
C5: at (-0.84, 1.18, 0.55)
B6: at (-2.03, 0.48, -0.23)
N7: at (-1.87, 0.11, -1.56)
H8: at (2.85, -1.45, -0.69)
H9: at (1.79, -2.14, 0.56)
H10: at (2.87, -0.83, 0.98)
H11: at (0.91, 0.62, 1.74)
H12: at (-0.15, -0.72, 1.40)
H13: at (-1.22, 1.66, 1.46)
H14: at (-0.38, 1.96, -0.06)
H15: at (-3.07, 0.23, 0.30)
H16: at (-2.59, -0.34, -2.09)
H17: at (-1.01, 0.27, -2.06)

Bonds of each atom but hydrogen, with their lengths:
C1: C2 1.51, H8 1.09, H9 1.08, H10 1.09
C2: C1 1.51, O3 1.21, C4 1.51
O3: C2 1.21
C4: C2 1.51, C5 1.53, H11 1.10, H12 1.10
C5: C4 1.53, B6 1.59, H13 1.10, H14 1.09
B6: C5 1.59, N7 1.39, H15 1.19
N7: B6 1.39, H16 1.00, H17 1.01

Double bond: C2=O3

SMILES: CC(=O)CCBN

N1: at (-0.96, 3.77, 4.06)
C2: at (-1.11, 3.14, 3.10)
C3: at (-1.24, 2.31, 1.90)
O4: at (-2.36, 2.77, 1.17)
C5: at (0.03, 2.38, 1.08)
C6: at (0.38, 1.48, 0.15)
C7: at (-0.47, 0.32, -0.20)
O8: at (-1.68, 0.36, -0.06)
C9: at (0.19, -0.90, -0.76)
C10: at (-0.62, -1.87, -1.35)
C11: at (-0.05, -3.03, -1.86)
C12: at (1.33, -3.22, -1.78)
C13: at (2.13, -2.26, -1.18)
C14: at (1.57, -1.10, -0.67)
H15: at (-1.40, 1.28, 2.22)
H16: at (-2.51, 2.09, 0.51)
H17: at (0.68, 3.23, 1.26)
H18: at (1.30, 1.62, -0.39)
H19: at (-1.69, -1.70, -1.40)
H20: at (-0.67, -3.77, -2.33)
H21: at (1.77, -4.12, -2.18)
H22: at (3.20, -2.42, -1.10)
H23: at (2.20, -0.36, -0.20)

Bonds of each atom but hydrogen, with their lengths:
N1: C2 1.16
C2: N1 1.16, C3 1.46
C3: C2 1.46, O4 1.41, C5 1.51, H15 1.09
O4: C3 1.41, H16 0.96
C5: C3 1.51, C6 1.34, H17 1.09
C6: C5 1.34, C7 1.48, H18 1.08
C7: C6 1.48, O8 1.22, C9 1.50
O8: C7 1.22
C9: C7 1.50, C10 1.39, C14 1.40
C10: C9 1.39, C11 1.39, H19 1.08
C11: C10 1.39, C12 1.40, H20 1.07
C12: C11 1.40, C13 1.39, H21 1.08
C13: C12 1.39, C14 1.39, H22 1.08
C14: C9 1.40, C13 1.39, H23 1.08

Double bonds: C5=C6, C7=O8
Triple bond: N1#C2
Aromatic bonds: C9:C10, C9:C14, C10:C11, C11:C12, C12:C13, C13:C14

SMILES: N#C[C@@H](O)/C=C\C(=O)c1ccccc1

N1: at (3.15, -1.08, -0.40)
C2: at (2.19, -0.99, 0.24)
C3: at (0.93, -0.84, 0.97)
C4: at (-0.07, -0.06, 0.16)
C5: at (-1.36, 0.31, 0.45)
C6: at (-1.76, 1.03, -0.68)
Cl7: at (-3.29, 1.76, -0.93)
N8: at (-0.82, 1.11, -1.61)
N9: at (0.21, 0.44, -1.06)
H10: at (0.54, -1.82, 1.20)
H11: at (1.14, -0.33, 1.91)
H12: at (-1.93, 0.11, 1.34)
H13: at (1.07, 0.35, -1.58)

Bonds of each atom but hydrogen, with their lengths:
N1: C2 1.16
C2: N1 1.16, C3 1.46
C3: C2 1.46, C4 1.50, H10 1.08, H11 1.09
C4: C3 1.50, C5 1.37, N9 1.35
C5: C4 1.37, C6 1.40, H12 1.08
C6: C5 1.40, Cl7 1.71, N8 1.32
Cl7: C6 1.71
N8: C6 1.32, N9 1.35
N9: C4 1.35, N8 1.35, H13 1.01

Triple bond: N1#C2
Aromatic bonds: C4:C5, C4:N9, C5:C6, C6:N8, N8:N9

SMILES: N#CCc1cc(Cl)n[nH]1

O1: at (0.83, -1.28, 3.15)
C2: at (0.72, -1.10, 1.97)
C3: at (1.32, -1.98, 0.91)
C4: at (2.08, -3.11, 1.57)
Cl5: at (2.80, -4.15, 0.31)
O6: at (-0.01, -0.01, 1.57)
N7: at (-0.08, 0.13, 0.16)
C8: at (-0.78, 1.16, -0.11)
C9: at (-1.01, 1.54, -1.51)
C10: at (-1.11, 3.01, -1.83)
C11: at (-2.34, 2.16, -1.87)
H12: at (1.97, -1.38, 0.27)
H13: at (0.53, -2.36, 0.27)
H14: at (1.44, -3.73, 2.17)
H15: at (2.90, -2.74, 2.18)
H16: at (-1.21, 1.76, 0.69)
H17: at (-0.54, 0.89, -2.24)
H18: at (-0.68, 3.33, -2.77)
H19: at (-1.00, 3.71, -1.02)
H20: at (-3.06, 2.28, -1.07)
H21: at (-2.75, 1.89, -2.83)

Bonds of each atom but hydrogen, with their lengths:
O1: C2 1.20
C2: O1 1.20, C3 1.50, O6 1.37
C3: C2 1.50, C4 1.51, H12 1.09, H13 1.09
C4: C3 1.51, Cl5 1.79, H14 1.07, H15 1.09
Cl5: C4 1.79
O6: C2 1.37, N7 1.42
N7: O6 1.42, C8 1.27
C8: N7 1.27, C9 1.47, H16 1.09
C9: C8 1.47, C10 1.51, C11 1.51, H17 1.08
C10: C9 1.51, C11 1.50, H18 1.08, H19 1.08
C11: C9 1.51, C10 1.50, H20 1.08, H21 1.08

Double bonds: O1=C2, N7=C8

SMILES: O=C(CCCl)O/N=C/C1CC1